**Conformers (calculated, isolated molecules, atoms numbered as in the SMILES, hydrogens last, ±0.4 kJ/mol)**

O=C[C@@H](Cl)C(=O)[C@]1(Cl)NC[C@@](S)(Br)CS1:

conformer: shape, relative energy (kJ/mol)
1: O1-C2-C3-Cl4 -143°; C2-C3-C5-O6 -85°; C3-C5-C7-Cl8 74°; C10-C11-S12-H21 74°; C5 on C7 equatorial; Cl8 on C7 axial; S12 on C11 axial; Br13 on C11 equatorial; hydrogen bond N9-H···O1 2.23 Å, 0.00
2: O1-C2-C3-Cl4 121°; C2-C3-C5-O6 -40°; C3-C5-C7-Cl8 -71°; C10-C11-S12-H21 164°; C5 on C7 equatorial; Cl8 on C7 axial; S12 on C11 axial; Br13 on C11 equatorial, 4.71
3: O1-C2-C3-Cl4 -144°; C2-C3-C5-O6 -85°; C3-C5-C7-Cl8 74°; C10-C11-S12-H21 -163°; C5 on C7 equatorial; Cl8 on C7 axial; S12 on C11 axial; Br13 on C11 equatorial; hydrogen bond N9-H···O1 2.21 Å, 5.66
4: O1-C2-C3-Cl4 -129°; C2-C3-C5-O6 -79°; C3-C5-C7-Cl8 -39°; C10-C11-S12-H21 64°; hydrogen bond N9-H···O6 2.13 Å, 5.99
5: O1-C2-C3-Cl4 169°; C2-C3-C5-O6 142°; C3-C5-C7-Cl8 96°; C10-C11-S12-H21 75°; C5 on C7 equatorial; Cl8 on C7 axial; S12 on C11 axial; Br13 on C11 equatorial, 10.70

O=C[C@@H](Cl)C(=O)[C@]1(Cl)NC[C@](S)(Br)CS1:

1: O1-C2-C3-Cl4 -144°; C2-C3-C5-O6 -85°; C3-C5-C7-Cl8 75°; C10-C11-S12-H21 -60°; C5 on C7 equatorial; Cl8 on C7 axial; S12 on C11 equatorial; Br13 on C11 axial; hydrogen bond N9-H···O1 2.23 Å, 0.00
2: O1-C2-C3-Cl4 -144°; C2-C3-C5-O6 -84°; C3-C5-C7-Cl8 74°; C10-C11-S12-H21 -177°; C5 on C7 equatorial; Cl8 on C7 axial; S12 on C11 equatorial; Br13 on C11 axial; hydrogen bond N9-H···O1 2.23 Å, 0.79
3: O1-C2-C3-Cl4 122°; C2-C3-C5-O6 -56°; C3-C5-C7-Cl8 -56°; C10-C11-S12-H21 -75°; C5 on C7 axial; Cl8 on C7 equatorial; S12 on C11 axial; Br13 on C11 equatorial, 6.63
4: O1-C2-C3-Cl4 117°; C2-C3-C5-O6 -127°; C3-C5-C7-Cl8 47°; C10-C11-S12-H21 86°; C5 on C7 axial; Cl8 on C7 equatorial; S12 on C11 axial; Br13 on C11 equatorial, 11.55
5: O1-C2-C3-Cl4 128°; C2-C3-C5-O6 -1°; C3-C5-C7-Cl8 -29°; C10-C11-S12-H21 62°; C5 on C7 equatorial; Cl8 on C7 axial; S12 on C11 equatorial; Br13 on C11 axial, 11.83

O=C[C@@H](Cl)[C@H](c1[nH]cc2ccccc12)C1CCCCC1:

1: O1-C2-C3-Cl4 3°; C2-C3-C5-C6 -49°; C3-C5-C6-N7 -61°; C3-C5-C15-C16 -51°; C5 on C15 equatorial, 0.00
2: O1-C2-C3-Cl4 152°; C2-C3-C5-C6 82°; C3-C5-C6-N7 -41°; C3-C5-C15-C16 -151°; C5 on C15 equatorial; hydrogen bond N7-H···O1 2.01 Å, 1.57
3: O1-C2-C3-Cl4 1°; C2-C3-C5-C6 -51°; C3-C5-C6-N7 -49°; C3-C5-C15-C16 -144°; C5 on C15 equatorial, 9.57
4: O1-C2-C3-Cl4 -112°; C2-C3-C5-C6 -166°; C3-C5-C6-N7 132°; C3-C5-C15-C16 -171°; C5 on C15 equatorial, 9.83
5: O1-C2-C3-Cl4 150°; C2-C3-C5-C6 84°; C3-C5-C6-N7 -36°; C3-C5-C15-C16 72°; C5 on C15 equatorial; hydrogen bond N7-H···O1 1.99 Å, 11.04

O=C[C@@H](Cl)Nc1onnc1OC(F)(F)F:

1: O1-C2-C3-Cl4 -114°; C2-C3-N5-C6 177°; C3-N5-C6-O7 -19°; N9-C10-O11-C12 -94°; C10-O11-C12-F13 178°, 0.00
2: O1-C2-C3-Cl4 -114°; C2-C3-N5-C6 175°; C3-N5-C6-O7 170°; N9-C10-O11-C12 -60°; C10-O11-C12-F13 77°, 4.81

18
O=C[C@@H](Cl)Nc1onnc1OC(F)(F)F conformer 1, 0.00 kJ/mol
O 1.2947 2.2322 2.0622
C 0.1755 2.0328 2.4532
C -0.7925 1.1492 1.6883
Cl -2.0877 2.3122 1.1424
N -0.1173 0.5036 0.6397
C -0.7392 -0.4002 -0.1578
O -1.8499 -0.9736 0.2534
N -2.2219 -1.9320 -0.8389
N -1.3475 -1.8277 -1.7179
C -0.4047 -0.9125 -1.3804
O 0.6184 -0.5464 -2.2076
C 1.7832 -1.2303 -2.0202
F 2.6430 -0.7928 -2.9115
F 2.2771 -1.0116 -0.8001
F 1.6262 -2.5358 -2.1608
H -0.2353 2.5050 3.3549
H -1.3131 0.4451 2.3304
H 0.6911 0.9829 0.2707

18
O=C[C@@H](Cl)Nc1onnc1OC(F)(F)F conformer 2, 4.81 kJ/mol
O -2.1044 2.3690 2.1517
C -0.9349 2.0918 2.1577
C -0.3486 1.0749 1.1949
Cl 0.1943 -0.2764 2.2967
N -1.3184 0.7034 0.2525
C -1.0426 -0.1204 -0.7917
O -2.0548 -0.5676 -1.5142
N -1.4563 -1.3646 -2.5951
N -0.2164 -1.3144 -2.4445
C 0.1147 -0.5817 -1.3507
O 1.3962 -0.2891 -0.9782
C 2.2120 -1.3540 -0.7065
F 2.6273 -1.9433 -1.8153
F 1.6104 -2.2652 0.0421
F 3.2573 -0.8776 -0.0604
H -0.2240 2.5142 2.8793
H 0.5673 1.4248 0.7276
H -2.2791 0.7762 0.5540

O=C[C@@H](Cl)c1nnnc2nc(O[C@@H](Cl)B(O)O)nnc12:

1: O1-C2-C3-Cl4 -164°; C2-C3-C5-N6 128°; N10-C11-O12-C13 7°; C11-O12-C13-Cl14 76°; O12-C13-B15-O16 -12°, 0.00
2: O1-C2-C3-Cl4 -168°; C2-C3-C5-N6 129°; N10-C11-O12-C13 -4°; C11-O12-C13-Cl14 169°; O12-C13-B15-O16 -2°, 9.64
3: O1-C2-C3-Cl4 139°; C2-C3-C5-N6 -25°; N10-C11-O12-C13 4°; C11-O12-C13-Cl14 77°; O12-C13-B15-O16 14°, 10.36
4: O1-C2-C3-Cl4 -155°; C2-C3-C5-N6 125°; N10-C11-O12-C13 9°; C11-O12-C13-Cl14 153°; O12-C13-B15-O16 74°; hydrogen bond O16-H···N10 2.10 Å, 12.16
5: O1-C2-C3-Cl4 -165°; C2-C3-C5-N6 128°; N10-C11-O12-C13 -1°; C11-O12-C13-Cl14 -176°; O12-C13-B15-O16 155°, 16.15

O=C[C@@H](Cl)c1nnnc2nc(O[C@H](Cl)B(O)O)nnc12:

1: O1-C2-C3-Cl4 -154°; C2-C3-C5-N6 126°; N10-C11-O12-C13 -9°; C11-O12-C13-Cl14 -153°; O12-C13-B15-O16 105°; hydrogen bond O17-H···N10 2.10 Å, 0.00
2: O1-C2-C3-Cl4 -167°; C2-C3-C5-N6 129°; N10-C11-O12-C13 0°; C11-O12-C13-Cl14 175°; O12-C13-B15-O16 30°, 4.47
3: O1-C2-C3-Cl4 -158°; C2-C3-C5-N6 127°; N10-C11-O12-C13 1°; C11-O12-C13-Cl14 -175°; O12-C13-B15-O16 32°, 6.18
4: O1-C2-C3-Cl4 -162°; C2-C3-C5-N6 127°; N10-C11-O12-C13 -174°; C11-O12-C13-Cl14 78°; O12-C13-B15-O16 -42°, 8.50
5: O1-C2-C3-Cl4 -166°; C2-C3-C5-N6 128°; N10-C11-O12-C13 174°; C11-O12-C13-Cl14 -74°; O12-C13-B15-O16 -153°, 14.63